**Vibrations, computed (gas phase, harmonic)**

C[C@@H](NC(=O)[C@H]1CC[C@@H]2C[C@@H]3CCC[C@H]3[C@@H]2C1)OC1CCCC1, C20H33NO2:

Frequencies (harmonic, cm-1): 6, 19, 28, 34, 48, 69, 73, 86, 109, 114, 134, 166, 179, 199, 228, 235, 255, 260, 281, 311, 340, 362, 390, 418, 422, 458, 469, 496, 518, 530, 559, 574, 590, 617, 642, 666, 708, 718, 764, 770, 784, 794, 822, 833, 863, 868, 881, 895, 903, 905, 916, 917, 935, 937, 955, 966, 971, 992, 995, 1007, 1011, 1018, 1036, 1048, 1068, 1073, 1079, 1093, 1094, 1114, 1122, 1138, 1144, 1152, 1164, 1168, 1171, 1191, 1200, 1204, 1210, 1233, 1236, 1247, 1258, 1262, 1266, 1266, 1277, 1288, 1293, 1300, 1309, 1314, 1318, 1318, 1327, 1327, 1334, 1336, 1350, 1356, 1358, 1361, 1366, 1371, 1383, 1389, 1393, 1401, 1404, 1410, 1426, 1429, 1481, 1485, 1491, 1492, 1495, 1496, 1498, 1500, 1502, 1502, 1504, 1519, 1521, 1545, 1736, 2976, 2986, 2998, 3002, 3014, 3021, 3036, 3037, 3037, 3041, 3047, 3047, 3051, 3054, 3061, 3064, 3065, 3067, 3070, 3073, 3076, 3090, 3090, 3096, 3098, 3100, 3112, 3116, 3122, 3127, 3130, 3148, 3632
Zero-point energy: 1339 kJ/mol
Entropy at 298.15 K (vibrations below 60 cm^-1 counted as 60): 653.9 J/(mol K)
Rotational constants (GHz): 0.503, 0.115, 0.103

C=CCC(=O)/C=C/OC, C7H10O2:

Frequencies (harmonic, cm-1): 31, 59, 77, 127, 160, 229, 263, 286, 352, 378, 410, 557, 592, 638, 761, 829, 915, 936, 944, 964, 985, 1008, 1024, 1078, 1169, 1184, 1214, 1251, 1282, 1293, 1324, 1342, 1368, 1455, 1476, 1477, 1504, 1515, 1656, 1687, 1747, 3034, 3048, 3107, 3115, 3141, 3158, 3171, 3211, 3216, 3236
Zero-point energy: 413 kJ/mol
Entropy at 298.15 K (vibrations below 60 cm^-1 counted as 60): 417.4 J/(mol K)
Rotational constants (GHz): 2.408, 0.901, 0.688

CCNC(=O)OCC(C)=O, C6H11NO3:

Frequencies (harmonic, cm-1): 39, 46, 56, 97, 111, 123, 200, 266, 291, 338, 352, 432, 456, 496, 521, 642, 696, 783, 793, 833, 877, 922, 956, 981, 1087, 1103, 1121, 1178, 1191, 1221, 1275, 1305, 1341, 1390, 1398, 1411, 1422, 1460, 1476, 1486, 1491, 1502, 1511, 1561, 1793, 1802, 3042, 3044, 3065, 3074, 3113, 3114, 3121, 3128, 3140, 3167, 3646
Zero-point energy: 457 kJ/mol
Entropy at 298.15 K (vibrations below 60 cm^-1 counted as 60): 446.7 J/(mol K)
Rotational constants (GHz): 2.688, 0.742, 0.673

CN(C)N1CC[C@@H](N)CC1=O, C7H15N3O:

Frequencies (harmonic, cm-1): 60, 77, 122, 161, 218, 232, 237, 246, 278, 311, 359, 385, 427, 471, 478, 513, 581, 614, 690, 732, 835, 869, 889, 942, 959, 995, 1028, 1052, 1072, 1095, 1113, 1130, 1180, 1181, 1192, 1241, 1258, 1265, 1291, 1308, 1352, 1365, 1386, 1400, 1424, 1432, 1456, 1459, 1472, 1480, 1491, 1492, 1518, 1524, 1532, 1659, 1719, 2987, 3025, 3028, 3041, 3042, 3055, 3087, 3102, 3102, 3103, 3106, 3124, 3128, 3497, 3584
Zero-point energy: 606 kJ/mol
Entropy at 298.15 K (vibrations below 60 cm^-1 counted as 60): 434.1 J/(mol K)
Rotational constants (GHz): 1.910, 0.839, 0.757

[SiH3]CC(=S)OCc1ccncc1, C8H11NOSSi:

Frequencies (harmonic, cm-1): 14, 33, 44, 60, 117, 132, 183, 236, 309, 357, 381, 382, 484, 524, 528, 574, 611, 639, 677, 742, 759, 778, 808, 848, 858, 885, 932, 961, 966, 977, 1003, 1006, 1009, 1019, 1091, 1107, 1111, 1168, 1236, 1242, 1248, 1256, 1284, 1325, 1368, 1413, 1446, 1450, 1490, 1532, 1615, 1650, 2258, 2265, 2279, 3063, 3080, 3139, 3140, 3174, 3177, 3196, 3201
Zero-point energy: 454 kJ/mol
Entropy at 298.15 K (vibrations below 60 cm^-1 counted as 60): 470.0 J/(mol K)
Rotational constants (GHz): 1.068, 0.479, 0.409